## Computed torsional profiles (isolated molecules, the rest relaxed at each angle, atoms numbered as in the SMILES, hydrogens last, ±0.1 kcal/mol)

### C1=C[C@@H]2C(=C1)C=C[C@@H]2[C@@H]1CO1

C7-C8-C9-C10 angle (degrees)	relative energy (kcal/mol)
0	2.9
30	1.8
60	3.5
90	4.0
120	1.2
150	0.0
180	2.0
210	5.0
240	2.9
270	0.8
300	3.4
330	5.4

### C1=CC[C@@H](C2CCC2)CC1

C3-C4-C5-C6 angle (degrees)	relative energy (kcal/mol)
0	6.4
30	7.2
60	1.9
90	1.7
120	4.9
150	4.6
180	0.7
210	0.9
240	4.4
270	5.1
300	1.5
330	2.9

### CS(=O)(=O)[C@@H]1CC(=O)N1

C1-S2-C5-C6 angle (degrees)	relative energy (kcal/mol)
0	3.2
30	0.5
60	0.4
90	2.9
120	3.1
150	1.2
180	1.4
210	3.0
240	2.4
270	0.7
300	1.6
330	4.0